# Effects of one substituent, calculated (gas phase, 298.15 K, machine-learned potential, ±2 kJ/mol)

## Bond dissociation enthalpy

| substituent | molecule | product | bond dissociation enthalpy (kJ/mol) |
| --- | --- | --- | --- |
| vinyl | C=CC=C=CCNC(C)=O | C=CC=C=[C]CNC(C)=O + [H] | 349 |
| chloromethyl | CC(=O)NCC=C=CCCl | CC(=O)NC[C]=C=CCCl + [H] | 376 |
| H | C=C=CCNC(C)=O | C=C=[C]CNC(C)=O + [H] | 377 |
| trifluoromethoxy | CC(=O)NCC=C=COC(F)(F)F | CC(=O)NC[C]=C=COC(F)(F)F + [H] | 377 |
| trifluoromethyl | CC(=O)NCC=C=CC(F)(F)F | CC(=O)NC[C]=C=CC(F)(F)F + [H] | 383 |
| dihydroxyboryl | CC(=O)NCC=C=CB(O)O | CC(=O)NC[C]=C=CB(O)O + [H] | 392 |

## Proton affinity

| substituent | molecule | product | proton affinity (kJ/mol) |
| --- | --- | --- | --- |
| methylsulfonyl | CS(=O)(=O)c1ccnc(C(N)=O)n1 | CS(=O)(=O)c1ccnc(C(N)=O)[nH+]1 | 885 |
| chloro | NC(=O)c1nccc(Cl)n1 | NC(=O)c1nccc(Cl)[nH+]1 | 897 |
| carbamoyl | NC(=O)c1ccnc(C(N)=O)n1 | NC(=O)c1ccnc(C(N)=O)[nH+]1 | 897 |
| carboxy | NC(=O)c1nccc(C(=O)O)n1 | NC(=O)c1nccc(C(=O)O)[nH+]1 | 899 |
| hydroxy | NC(=O)c1nccc(O)n1 | NC(=O)c1nccc(O)[nH+]1 | 901 |
| acetyl | CC(=O)c1ccnc(C(N)=O)n1 | CC(=O)c1ccnc(C(N)=O)[nH+]1 | 912 |
| mercapto | NC(=O)c1nccc(S)n1 | NC(=O)c1nccc(S)[nH+]1 | 916 |
| methylthio | CSc1ccnc(C(N)=O)n1 | CSc1ccnc(C(N)=O)[nH+]1 | 933 |
| acetamido | CC(=O)Nc1ccnc(C(N)=O)n1 | CC(=O)Nc1ccnc(C(N)=O)[nH+]1 | 942 |
| cyclopropyl | NC(=O)c1nccc(C2CC2)n1 | NC(=O)c1nccc(C2CC2)[nH+]1 | 944 |
| amino | NC(=O)c1nccc(N)n1 | NC(=O)c1nccc(N)[nH+]1 | 944 |
| tert-butyl | CC(C)(C)c1ccnc(C(N)=O)n1 | CC(C)(C)c1ccnc(C(N)=O)[nH+]1 | 952 |
| dimethylamino | CN(C)c1ccnc(C(N)=O)n1 | CN(C)c1ccnc(C(N)=O)[nH+]1 | 971 |

| substituent | molecule | product | proton affinity (kJ/mol) |
| --- | --- | --- | --- |
| nitro | N#CCC(=O)C(O)[N+](=O)[O-] | N#CCC(=O)C([OH2+])[N+](=O)[O-] | 701 |
| H | N#CCC(=O)CO | N#CCC(=O)C[OH2+] | 754 |
| 4-nitrophenyl | N#CCC(=O)C(O)c1ccc([N+](=O)[O-])cc1 | N#CCC(=O)C([OH2+])c1ccc([N+](=O)[O-])cc1 | 760 |
| carboxy | N#CCC(=O)C(O)C(=O)O | N#CCC(=O)C([OH2+])C(=O)O | 760 |
| isopropyl | CC(C)C(O)C(=O)CC#N | CC(C)C([OH2+])C(=O)CC#N | 788 |
| methoxymethyl | COCC(O)C(=O)CC#N | COCC([OH2+])C(=O)CC#N | 805 |